**Effects of one substituent, calculated (isolated molecules, 298.15 K, ±0.7 kcal/mol)**

Bond dissociation enthalpy:

substituent,molecule,product,bond dissociation enthalpy (kcal/mol)
carboxy,O=C(O)COC(=S)Cc1ccc(C(F)(F)F)cc1,[CH2]C(=O)O + [O]C(=S)Cc1ccc(C(F)(F)F)cc1,57.8
silyl,FC(F)(F)c1ccc(CC(=S)OC[SiH3])cc1,[O]C(=S)Cc1ccc(C(F)(F)F)cc1 + [CH2][SiH3],58.6
methylsulfinyl,CS(=O)COC(=S)Cc1ccc(C(F)(F)F)cc1,[CH2]S(C)=O + [O]C(=S)Cc1ccc(C(F)(F)F)cc1,61.7
oxiranyl,FC(F)(F)c1ccc(CC(=S)OCC2CO2)cc1,[O]C(=S)Cc1ccc(C(F)(F)F)cc1 + [CH2]C1CO1,62.2
H,COC(=S)Cc1ccc(C(F)(F)F)cc1,[CH3] + [O]C(=S)Cc1ccc(C(F)(F)F)cc1,63.7
aminomethyl,NCCOC(=S)Cc1ccc(C(F)(F)F)cc1,[CH2]CN + [O]C(=S)Cc1ccc(C(F)(F)F)cc1,67.0
allyl,C=CCCOC(=S)Cc1ccc(C(F)(F)F)cc1,[CH2]CC=C + [O]C(=S)Cc1ccc(C(F)(F)F)cc1,67.3

substituent,molecule,product,bond dissociation enthalpy (kcal/mol)
chloro,CC(C)(C)N1CCC(Cl)CC1,CC(C)(C)N1C[CH]C(Cl)CC1 + [H],99.1
formyl,CC(C)(C)N1CCC(C=O)CC1,CC(C)(C)N1C[CH]C(C=O)CC1 + [H],100.0
dimethylamino,CN(C)C1CCN(C(C)(C)C)CC1,CN(C)C1[CH]CN(C(C)(C)C)CC1 + [H],100.2
isopropyl,CC(C)C1CCN(C(C)(C)C)CC1,CC(C)C1[CH]CN(C(C)(C)C)CC1 + [H],100.3
ethyl,CCC1CCN(C(C)(C)C)CC1,CCC1[CH]CN(C(C)(C)C)CC1 + [H],100.4
cyclopropyl,CC(C)(C)N1CCC(C2CC2)CC1,CC(C)(C)N1C[CH]C(C2CC2)CC1 + [H],100.5
vinyl,C=CC1CCN(C(C)(C)C)CC1,C=CC1[CH]CN(C(C)(C)C)CC1 + [H],100.7
amino,CC(C)(C)N1CCC(N)CC1,CC(C)(C)N1C[CH]C(N)CC1 + [H],101.4

Oxidation of the sulfur atom with hydrogen peroxide with OO:

substituent,molecule,product,reaction enthalpy (kcal/mol)
H,CSCc1ccc(Cl)cc1,CS(=O)Cc1ccc(Cl)cc1 + O,-52.8
4-aminophenyl,Nc1ccc(CSCc2ccc(Cl)cc2)cc1,Nc1ccc(CS(=O)Cc2ccc(Cl)cc2)cc1 + O,-52.4
cyclopropyl,Clc1ccc(CSCC2CC2)cc1,O=S(Cc1ccc(Cl)cc1)CC1CC1 + O,-52.1
4-pyridyl,Clc1ccc(CSCc2ccncc2)cc1,O=S(Cc1ccncc1)Cc1ccc(Cl)cc1 + O,-51.4
cyano,N#CCSCc1ccc(Cl)cc1,N#CCS(=O)Cc1ccc(Cl)cc1 + O,-51.3
trifluoromethyl,FC(F)(F)CSCc1ccc(Cl)cc1,O=S(Cc1ccc(Cl)cc1)CC(F)(F)F + O,-48.9